**Conformers (computed, gas phase, atoms numbered as in the SMILES, hydrogens last, ±0.004 eV)**

NCc1cccc(CCBr)c1:

conformer: shape, ΔE (eV)
- 1: H12-N1-C2-C3 -176°; N1-C2-C3-C4 -141°; C6-C7-C8-C9 -87°; C7-C8-C9-Br10 180°, 0.000
- 2: H12-N1-C2-C3 -66°; N1-C2-C3-C4 -41°; C6-C7-C8-C9 -92°; C7-C8-C9-Br10 180°, 0.004
- 3: H12-N1-C2-C3 58°; N1-C2-C3-C4 88°; C6-C7-C8-C9 -88°; C7-C8-C9-Br10 179°, 0.009
- 4: H12-N1-C2-C3 -58°; N1-C2-C3-C4 90°; C6-C7-C8-C9 -79°; C7-C8-C9-Br10 -67°, 0.015
- 5: H12-N1-C2-C3 -58°; N1-C2-C3-C4 -90°; C6-C7-C8-C9 -78°; C7-C8-C9-Br10 -68°, 0.028

NCc1cccc(CCC(F)(F)F)c1:

- 1: H15-N1-C2-C3 -67°; N1-C2-C3-C4 143°; C6-C7-C8-C9 81°; C7-C8-C9-C10 -179°; C8-C9-C10-F11 -60°, 0.000
- 2: H15-N1-C2-C3 58°; N1-C2-C3-C4 -89°; C6-C7-C8-C9 -89°; C7-C8-C9-C10 180°; C8-C9-C10-F11 -60°, 0.007
- 3: H15-N1-C2-C3 -58°; N1-C2-C3-C4 88°; C6-C7-C8-C9 -88°; C7-C8-C9-C10 180°; C8-C9-C10-F11 60°, 0.009
- 4: H15-N1-C2-C3 58°; N1-C2-C3-C4 -90°; C6-C7-C8-C9 77°; C7-C8-C9-C10 72°; C8-C9-C10-F11 -66°, 0.050
- 5: H15-N1-C2-C3 -57°; N1-C2-C3-C4 -88°; C6-C7-C8-C9 106°; C7-C8-C9-C10 -71°; C8-C9-C10-F11 67°, 0.061

NCc1cccc(CCC(N)=O)c1:

- 1: H14-N1-C2-C3 60°; N1-C2-C3-C4 103°; C6-C7-C8-C9 -85°; C7-C8-C9-C10 -65°; C8-C9-C10-N11 135°, 0.000
- 2: H14-N1-C2-C3 56°; N1-C2-C3-C4 -93°; C6-C7-C8-C9 -87°; C7-C8-C9-C10 -67°; C8-C9-C10-N11 133°, 0.008
- 3: H14-N1-C2-C3 61°; N1-C2-C3-C4 101°; C6-C7-C8-C9 89°; C7-C8-C9-C10 67°; C8-C9-C10-N11 -132°, 0.009
- 4: H14-N1-C2-C3 -66°; N1-C2-C3-C4 -38°; C6-C7-C8-C9 -87°; C7-C8-C9-C10 -64°; C8-C9-C10-N11 124°, 0.010
- 5: H14-N1-C2-C3 57°; N1-C2-C3-C4 -90°; C6-C7-C8-C9 -88°; C7-C8-C9-C10 67°; C8-C9-C10-N11 -130°, 0.015

NCc1cccc(CCCl)c1:

- 1: H12-N1-C2-C3 176°; N1-C2-C3-C4 -40°; C6-C7-C8-C9 -92°; C7-C8-C9-Cl10 180°, 0.000
- 2: H12-N1-C2-C3 58°; N1-C2-C3-C4 90°; C6-C7-C8-C9 90°; C7-C8-C9-Cl10 180°, 0.002
- 3: H12-N1-C2-C3 58°; N1-C2-C3-C4 88°; C6-C7-C8-C9 -88°; C7-C8-C9-Cl10 -180°, 0.005
- 4: H12-N1-C2-C3 58°; N1-C2-C3-C4 90°; C6-C7-C8-C9 -82°; C7-C8-C9-Cl10 -66°, 0.012
- 5: H12-N1-C2-C3 177°; N1-C2-C3-C4 139°; C6-C7-C8-C9 -103°; C7-C8-C9-Cl10 65°, 0.015

Nc1cccc(CCC(F)(F)F)c1:

- 1: H14-N1-C2-C3 -27°; C5-C6-C7-C8 -90°; C6-C7-C8-C9 180°; C7-C8-C9-F10 60°, 0.000
- 2: H14-N1-C2-C3 26°; C5-C6-C7-C8 -74°; C6-C7-C8-C9 -72°; C7-C8-C9-F10 -173°, 0.053
- 3: H14-N1-C2-C3 26°; C5-C6-C7-C8 70°; C6-C7-C8-C9 71°; C7-C8-C9-F10 54°, 0.063
- 4: H14-N1-C2-C3 -156°; C5-C6-C7-C8 -108°; C6-C7-C8-C9 70°; C7-C8-C9-F10 173°, 0.068

Nc1cccc(CCCO)c1:

- 1: H12-N1-C2-C3 -26°; C5-C6-C7-C8 -78°; C6-C7-C8-C9 -60°; C7-C8-C9-O10 -60°; C8-C9-O10-H23 179°, 0.000
- 2: H12-N1-C2-C3 -27°; C5-C6-C7-C8 101°; C6-C7-C8-C9 -61°; C7-C8-C9-O10 -61°; C8-C9-O10-H23 177°, 0.013
- 3: H12-N1-C2-C3 -27°; C5-C6-C7-C8 112°; C6-C7-C8-C9 -52°; C7-C8-C9-O10 -58°; C8-C9-O10-H23 81°, 0.020
- 4: H12-N1-C2-C3 -27°; C5-C6-C7-C8 -96°; C6-C7-C8-C9 63°; C7-C8-C9-O10 59°; C8-C9-O10-H23 64°, 0.023
- 5: H12-N1-C2-C3 -156°; C5-C6-C7-C8 -93°; C6-C7-C8-C9 179°; C7-C8-C9-O10 62°; C8-C9-O10-H23 -178°, 0.035